## Conformers, computed (isolated molecules, atoms numbered as in the SMILES, hydrogens last, from a machine-learned potential, ±0.004 eV)

### CC[C@@H](C)CC(C)(C)C

{"conformer": "1", "shape": "C1-C2-C3-C4 167°; C2-C3-C5-C6 137°; C3-C5-C6-C7 -66°", "relative_energy_ev": 0.000}
{"conformer": "2", "shape": "C1-C2-C3-C4 59°; C2-C3-C5-C6 138°; C3-C5-C6-C7 176°", "relative_energy_ev": 0.014}
{"conformer": "3", "shape": "C1-C2-C3-C4 67°; C2-C3-C5-C6 99°; C3-C5-C6-C7 -55°", "relative_energy_ev": 0.014}
{"conformer": "4", "shape": "C1-C2-C3-C4 -63°; C2-C3-C5-C6 138°; C3-C5-C6-C7 55°", "relative_energy_ev": 0.034}
{"conformer": "5", "shape": "C1-C2-C3-C4 65°; C2-C3-C5-C6 174°; C3-C5-C6-C7 81°", "relative_energy_ev": 0.051}

### C#C[C@@]1(C(=O)OC)C[C@H](NO)CN1

{"conformer": "1", "shape": "C2-C3-C4-O5 -112°; C3-C4-O6-C7 179°; C8-C9-N10-O11 -46°; C9-N10-O11-H22 -120°", "relative_energy_ev": 0.000}
{"conformer": "2", "shape": "C2-C3-C4-O5 -123°; C3-C4-O6-C7 179°; C8-C9-N10-O11 52°; C9-N10-O11-H22 123°", "relative_energy_ev": 0.043}
{"conformer": "3", "shape": "C2-C3-C4-O5 -100°; C3-C4-O6-C7 -175°; C8-C9-N10-O11 -170°; C9-N10-O11-H22 -124°", "relative_energy_ev": 0.080}
{"conformer": "4", "shape": "C2-C3-C4-O5 -103°; C3-C4-O6-C7 -175°; C8-C9-N10-O11 -171°; C9-N10-O11-H22 -125°", "relative_energy_ev": 0.081}
{"conformer": "5", "shape": "C2-C3-C4-O5 -118°; C3-C4-O6-C7 -179°; C8-C9-N10-O11 75°; C9-N10-O11-H22 -126°", "relative_energy_ev": 0.100}